## Reaction energies, computed (isolated molecules, 298.15 K, machine-learned potential, ±3 kJ/mol)

reaction                                                                                                                            reaction enthalpy (kJ/mol)  Gibbs energy of reaction (kJ/mol)  log10 K
CN(C)c1ccc2nc([N+](=O)[O-])[nH]c2c1 + chlorine (ClCl) -> CN(CCl)c1ccc2nc([N+](=O)[O-])[nH]c2c1 + hydrogen chloride (Cl)             -137                        -131                               23.0
CN(C)c1ccc2nc([N+](=O)[O-])[nH]c2c1 + nitric acid (O[N+](=O)[O-]) -> CN(C)c1cc([N+](=O)[O-])c2nc([N+](=O)[O-])[nH]c2c1 + water (O)  -103                        -98                                17.1
COC(=O)N1CCC(N)C1 + chlorine (ClCl) -> COC(=O)N1CCC(N)(Cl)C1 + hydrogen chloride (Cl)                                               -149                        -145                               25.4
COC(=O)N1CCC(N)C1 + chlorine (ClCl) -> COC(=O)N1CCC(N)C1Cl + hydrogen chloride (Cl)                                                 -142                        -140                               24.5
CCN(C)C(=O)CS(C)(=O)=O + chlorine (ClCl) -> CCN(C)C(=O)CS(=O)(=O)CCl + hydrogen chloride (Cl)                                       -95                         -92                                16.1
CCN(C)C(=O)CS(C)(=O)=O + methane (C) -> CCN(C)C(C)=O + dimethyl sulfone (CS(C)(=O)=O)                                               13                          3                                  -0.5
C#CC(C)CNC(C)=O + chlorine (ClCl) -> C#CC(C)C(Cl)NC(C)=O + hydrogen chloride (Cl)                                                   -127                        -124                               21.7
C#CC(C)CNC(C)=O + water (O) -> C#CC(C)CN + acetic acid (CC(=O)O)                                                                    26                          22                                 -3.8
BrC(=CC1CC1)C1CC1 + chlorine (ClCl) -> ClC1CC1C(Br)=CC1CC1 + hydrogen chloride (Cl)                                                 -117                        -114                               20.0
BrC(=CC1CC1)C1CC1 + hydrogen bromide (Br) -> BrC(C1CC1)C(Br)C1CC1                                                                   -66                         -18                                3.1
CCOC1CC(C)CC1Oc1ccc2nncnc2c1 + chlorine (ClCl) -> CCOC1CC(C)CC1Oc1ccc2nnc(Cl)nc2c1 + hydrogen chloride (Cl)                         -119                        -114                               20.0
CCOC1CC(C)CC1Oc1ccc2nncnc2c1 + nitric acid (O[N+](=O)[O-]) -> CCOC1CC(C)CC1Oc1ccc2nnc([N+](=O)[O-])nc2c1 + water (O)                -91                         -85                                14.9
CC(C)(C)Cc1cccc(N=[N+]=[N-])c1 + chlorine (ClCl) -> CC(C)(CCl)Cc1cccc(N=[N+]=[N-])c1 + hydrogen chloride (Cl)                       -124                        -119                               20.9
CC(C)(C)Cc1cccc(N=[N+]=[N-])c1 + nitric acid (O[N+](=O)[O-]) -> CC(C)(C)Cc1cc(N=[N+]=[N-])ccc1[N+](=O)[O-] + water (O)              -115                        -107                               18.8
Cc1ncnn1COC(C(N)=O)N(C)C + nitric acid (O[N+](=O)[O-]) -> Cc1nc([N+](=O)[O-])nn1COC(C(N)=O)N(C)C + water (O)                        -97                         -88                                15.5
Cc1ncnn1COC(C(N)=O)N(C)C + chlorine (ClCl) -> Cc1ncnn1COC(Cl)(C(N)=O)N(C)C + hydrogen chloride (Cl)                                 -120                        -117                               20.5